Electron affinities of radicals (computed, isolated molecules, 298.15 K, ±0.5 kcal/mol)

radical	anion	electron affinity (kcal/mol)
O=C=N[CH]C=O	O=C=N[CH-]C=O	48.3
CC([CH]C(=O)O)C=O	CC(C=O)[CH-]C(=O)O	51.7
CCC(=O)[N]CC(C)C	CCC(=O)[N-]CC(C)C	61.0
CC(C=O)CC([O])=O	CC(C=O)CC(=O)[O-]	85.7